**Bonds broken and formed (computed, isolated molecules, 298.15 K, bond dissociation enthalpies in kJ/mol, from a machine-learned potential, ±3 kJ/mol)**

CCC1(OC[Si](C)(C)C)CCCNCOC1 + F -> CF + CC1(OC[Si](C)(C)C)CCCNCOC1
Broken: C-C in CCC1(OC[Si](C)(C)C)CCCNCOC1 371.2, F-H in F 570.3
Formed: C-F in CF 461.5, C-H in CC1(OC[Si](C)(C)C)CCCNCOC1 427.6
ΔH = 941.5 - 889.1 = 52.4 kJ/mol